Conformers, computed (isolated molecules, atoms numbered as in the SMILES, hydrogens last, ±0.4 kJ/mol):

CN(/C=C\CC(=O)O)C[Si](C)(C)C

conformer: shape | ΔE (kJ/mol)
- 1: C1-N2-C3-C4 -82°; C3-C4-C5-C6 -69°; C4-C5-C6-O7 -122°; C5-C6-O8-H21 -5°; C1-N2-C9-Si10 164° | 0.00
- 2: C1-N2-C3-C4 -145°; C3-C4-C5-C6 71°; C4-C5-C6-O7 121°; C5-C6-O8-H21 3°; C1-N2-C9-Si10 67° | 2.18
- 3: C1-N2-C3-C4 9°; C3-C4-C5-C6 78°; C4-C5-C6-O7 -88°; C5-C6-O8-H21 -176°; C1-N2-C9-Si10 -79° | 3.98
- 4: C1-N2-C3-C4 1°; C3-C4-C5-C6 -94°; C4-C5-C6-O7 100°; C5-C6-O8-H21 176°; C1-N2-C9-Si10 -80° | 7.69
- 5: C1-N2-C3-C4 9°; C3-C4-C5-C6 87°; C4-C5-C6-O7 -100°; C5-C6-O8-H21 -177°; C1-N2-C9-Si10 -96° | 8.46

CN(/C=C/CC(=O)O)Cc1ccco1

- 1: C1-N2-C3-C4 -6°; C3-C4-C5-C6 -109°; C4-C5-C6-O7 8°; C5-C6-O8-H22 -179°; C1-N2-C9-C10 -69° | 0.00
- 2: C1-N2-C3-C4 -8°; C3-C4-C5-C6 -129°; C4-C5-C6-O7 -17°; C5-C6-O8-H22 178°; C1-N2-C9-C10 -72° | 2.16
- 3: C1-N2-C3-C4 152°; C3-C4-C5-C6 -123°; C4-C5-C6-O7 -16°; C5-C6-O8-H22 177°; C1-N2-C9-C10 -67° | 6.02
- 4: C1-N2-C3-C4 158°; C3-C4-C5-C6 106°; C4-C5-C6-O7 169°; C5-C6-O8-H22 2°; C1-N2-C9-C10 -65° | 7.16

CN(/C=C\CC(=O)O)Cc1ccco1

- 1: C1-N2-C3-C4 -137°; C3-C4-C5-C6 67°; C4-C5-C6-O7 122°; C5-C6-O8-H22 3°; C1-N2-C9-C10 167° | 0.00
- 2: C1-N2-C3-C4 96°; C3-C4-C5-C6 71°; C4-C5-C6-O7 118°; C5-C6-O8-H22 4°; C1-N2-C9-C10 -64° | 2.81
- 3: C1-N2-C3-C4 -146°; C3-C4-C5-C6 72°; C4-C5-C6-O7 120°; C5-C6-O8-H22 4°; C1-N2-C9-C10 -60° | 3.60
- 4: C1-N2-C3-C4 149°; C3-C4-C5-C6 -70°; C4-C5-C6-O7 -122°; C5-C6-O8-H22 -5°; C1-N2-C9-C10 -67° | 3.98
- 5: C1-N2-C3-C4 -90°; C3-C4-C5-C6 -71°; C4-C5-C6-O7 -121°; C5-C6-O8-H22 -4°; C1-N2-C9-C10 -62° | 4.57

CN(/C=C/CCO)CC1CC1

- 1: C1-N2-C3-C4 -7°; C3-C4-C5-C6 -104°; C4-C5-C6-O7 60°; C5-C6-O7-H21 -47°; C1-N2-C8-C9 -66° | 0.00
- 2: C1-N2-C3-C4 8°; C3-C4-C5-C6 111°; C4-C5-C6-O7 -60°; C5-C6-O7-H21 45°; C1-N2-C8-C9 68° | 1.91
- 3: C1-N2-C3-C4 -7°; C3-C4-C5-C6 104°; C4-C5-C6-O7 -62°; C5-C6-O7-H21 47°; C1-N2-C8-C9 -67° | 2.25
- 4: C1-N2-C3-C4 6°; C3-C4-C5-C6 -108°; C4-C5-C6-O7 -179°; C5-C6-O7-H21 62°; C1-N2-C8-C9 65° | 10.43